Conformers, computed (isolated molecules, atoms numbered as in the SMILES, hydrogens last, machine-learned potential, ±0.4 kJ/mol)

O=C(O)CCC(=S)OCc1ccc(Cl)cc1:

| conformer | shape | energy above the lowest (kJ/mol) |
| --- | --- | --- |
| 1 | O1-C2-O3-H17 3°; O1-C2-C4-C5 -115°; C2-C4-C5-C6 62°; C4-C5-C6-S7 101°; C5-C6-O8-C9 173° | 0.00 |
| 2 | O1-C2-O3-H17 2°; O1-C2-C4-C5 -103°; C2-C4-C5-C6 56°; C4-C5-C6-S7 -125°; C5-C6-O8-C9 -173° | 2.28 |
| 3 | O1-C2-O3-H17 0°; O1-C2-C4-C5 2°; C2-C4-C5-C6 -178°; C4-C5-C6-S7 -102°; C5-C6-O8-C9 -177° | 4.36 |
| 4 | O1-C2-O3-H17 0°; O1-C2-C4-C5 5°; C2-C4-C5-C6 -177°; C4-C5-C6-S7 -106°; C5-C6-O8-C9 179° | 4.85 |
| 5 | O1-C2-O3-H17 1°; O1-C2-C4-C5 6°; C2-C4-C5-C6 62°; C4-C5-C6-S7 -157°; C5-C6-O8-C9 177° | 5.43 |

C#Cc1nsc(C(=O)OCCN)n1:

| conformer | shape | energy above the lowest (kJ/mol) |
| --- | --- | --- |
| 1 | S5-C6-C7-O8 0°; C6-C7-O9-C10 -179°; C7-O9-C10-C11 178°; O9-C10-C11-N12 -64°; C10-C11-N12-H19 67° | 0.00 |
| 2 | S5-C6-C7-O8 -3°; C6-C7-O9-C10 178°; C7-O9-C10-C11 -88°; O9-C10-C11-N12 -64°; C10-C11-N12-H19 62° | 3.10 |
| 3 | S5-C6-C7-O8 1°; C6-C7-O9-C10 -178°; C7-O9-C10-C11 85°; O9-C10-C11-N12 60°; C10-C11-N12-H19 -57° | 3.69 |
| 4 | S5-C6-C7-O8 -1°; C6-C7-O9-C10 179°; C7-O9-C10-C11 -102°; O9-C10-C11-N12 61°; C10-C11-N12-H19 49° | 4.47 |
| 5 | S5-C6-C7-O8 180°; C6-C7-O9-C10 180°; C7-O9-C10-C11 179°; O9-C10-C11-N12 65°; C10-C11-N12-H19 175° | 5.20 |

CC(C)c1ccc(S)s1:

| conformer | shape | energy above the lowest (kJ/mol) |
| --- | --- | --- |
| 1 | C1-C2-C4-C5 107°; C6-C7-S8-H19 -105° | 0.00 |
| 2 | C1-C2-C4-C5 118°; C6-C7-S8-H19 -2° | 9.15 |
| 3 | C1-C2-C4-C5 -62°; C6-C7-S8-H19 179° | 10.54 |
| 4 | C1-C2-C4-C5 -61°; C6-C7-S8-H19 4° | 12.16 |

19
CC(C)c1ccc(S)s1 conformer 1, 0.00 kJ/mol
C 0.2772 -2.1856 -0.5126
C 1.0312 -0.8724 -0.3027
C 1.7025 -0.4237 -1.5985
C 0.1287 0.1876 0.2591
C 0.1200 0.6909 1.5315
C -0.9067 1.6478 1.7541
C -1.6732 1.8626 0.6425
S -2.9775 3.0202 0.4633
S -1.1225 0.9072 -0.6839
H -0.4998 -2.0601 -1.2678
H 0.9581 -2.9654 -0.8534
H -0.1985 -2.5169 0.4090
H 1.8052 -1.0356 0.4516
H 0.9569 -0.2562 -2.3773
H 2.3908 -1.1895 -1.9548
H 2.2555 0.5035 -1.4573
H 0.8270 0.3760 2.2853
H -1.0812 2.1599 2.6878
H -3.9937 2.1495 0.5240

19
CC(C)c1ccc(S)s1 conformer 2, 9.15 kJ/mol
C -1.3820 1.5970 1.0614
C -0.8310 0.1732 1.1165
C -1.9621 -0.8476 1.0017
C 0.2296 -0.0544 0.0804
C 1.5403 -0.3809 0.2668
C 2.2737 -0.5293 -0.9462
C 1.4996 -0.3081 -2.0486
S 1.9180 -0.3708 -3.7516
S -0.1217 0.0806 -1.6102
H -1.8937 1.7720 0.1140
H -0.5838 2.3316 1.1538
H -2.0999 1.7584 1.8653
H -0.3360 0.0316 2.0808
H -2.4946 -0.7244 0.0577
H -2.6789 -0.7132 1.8119
H -1.5784 -1.8657 1.0413
H 1.9710 -0.5146 1.2486
H 3.3205 -0.7875 -0.9984
H 3.2093 -0.6478 -3.5453

19
CC(C)c1ccc(S)s1 conformer 3, 10.54 kJ/mol
C -1.3680 1.1755 -1.4351
C -1.2331 -0.0635 -0.5513
C -1.2635 -1.3379 -1.3933
C 0.0210 0.0025 0.2766
C 1.3230 0.0461 -0.1340
C 2.2573 0.1087 0.9388
C 1.6473 0.1111 2.1618
S 2.4627 0.1728 3.7141
S -0.0620 0.0376 1.9990
H -2.2948 1.1378 -2.0073
H -1.3641 2.0855 -0.8376
H -0.5370 1.2296 -2.1389
H -2.0843 -0.0875 0.1336
H -0.4305 -1.3462 -2.0970
H -2.1900 -1.3964 -1.9646
H -1.1840 -2.2246 -0.7666
H 1.6143 0.0352 -1.1742
H 3.3282 0.1491 0.8107
H 1.3574 0.1644 4.4651

19
CC(C)c1ccc(S)s1 conformer 4, 12.16 kJ/mol
C 2.0335 -1.1175 0.2862
C 1.1008 -0.5151 -0.7630
C 0.4814 -1.6072 -1.6335
C 0.0337 0.3230 -0.1134
C -0.9301 -0.0496 0.7792
C -1.7783 1.0218 1.1795
C -1.4431 2.2050 0.5828
S -2.1766 3.7914 0.7453
S -0.0925 2.0065 -0.4659
H 2.8201 -1.7018 -0.1912
H 2.4959 -0.3406 0.8927
H 1.4776 -1.7788 0.9514
H 1.6914 0.1403 -1.4084
H -0.1150 -2.2855 -1.0226
H 1.2591 -2.1904 -2.1268
H -0.1687 -1.1795 -2.3950
H -1.0388 -1.0604 1.1447
H -2.5982 0.9214 1.8747
H -3.0523 3.4172 1.6833

CC(=O)CCCCC1CCC1:

| conformer | shape | energy above the lowest (kJ/mol) |
| --- | --- | --- |
| 1 | C1-C2-C4-C5 -170°; C2-C4-C5-C6 71°; C4-C5-C6-C7 -179°; C5-C6-C7-C8 -180°; C6-C7-C8-C9 67° | 0.00 |
| 2 | C1-C2-C4-C5 -167°; C2-C4-C5-C6 66°; C4-C5-C6-C7 62°; C5-C6-C7-C8 174°; C6-C7-C8-C9 -173° | 2.76 |
| 3 | C1-C2-C4-C5 -169°; C2-C4-C5-C6 68°; C4-C5-C6-C7 63°; C5-C6-C7-C8 177°; C6-C7-C8-C9 171° | 2.77 |
| 4 | C1-C2-C4-C5 -170°; C2-C4-C5-C6 71°; C4-C5-C6-C7 -179°; C5-C6-C7-C8 178°; C6-C7-C8-C9 -75° | 2.99 |
| 5 | C1-C2-C4-C5 177°; C2-C4-C5-C6 -175°; C4-C5-C6-C7 -65°; C5-C6-C7-C8 -175°; C6-C7-C8-C9 175° | 3.11 |

NS(=O)(=O)[C@H]1C[C@]2(/N=N/c3ccccc3)CCC[C@H]2N1:

| conformer | shape | energy above the lowest (kJ/mol) |
| --- | --- | --- |
| 1 | H21-N1-S2-O3 -174°; N1-S2-C5-C6 -65°; C6-C7-N8-N9 -24°; N8-N9-C10-C11 -8° | 0.00 |
| 2 | H21-N1-S2-O3 -174°; N1-S2-C5-C6 -63°; C6-C7-N8-N9 -29°; N8-N9-C10-C11 166° | 0.25 |
| 3 | H21-N1-S2-O3 44°; N1-S2-C5-C6 173°; C6-C7-N8-N9 -119°; N8-N9-C10-C11 -19° | 6.61 |
| 4 | H21-N1-S2-O3 20°; N1-S2-C5-C6 -58°; C6-C7-N8-N9 -52°; N8-N9-C10-C11 170° | 8.25 |

NS(=O)(=O)[C@H]1C[C@]2(/N=N/c3ccccc3)CCC[C@@H]2N1:

| conformer | shape | energy above the lowest (kJ/mol) |
| --- | --- | --- |
| 1 | H21-N1-S2-O3 130°; N1-S2-C5-C6 70°; C6-C7-N8-N9 159°; N8-N9-C10-C11 -155° | 0.00 |
| 2 | H21-N1-S2-O3 4°; N1-S2-C5-C6 69°; C6-C7-N8-N9 -24°; N8-N9-C10-C11 159° | 4.98 |
| 3 | H21-N1-S2-O3 11°; N1-S2-C5-C6 -173°; C6-C7-N8-N9 -25°; N8-N9-C10-C11 161° | 6.96 |
| 4 | H21-N1-S2-O3 172°; N1-S2-C5-C6 178°; C6-C7-N8-N9 146°; N8-N9-C10-C11 2° | 8.19 |